Electron affinities of radicals (calculated, isolated molecules, 298.15 K, from a machine-learned potential, ±0.7 kcal/mol)

radical	anion	electron affinity (kcal/mol)
CCOC1(C(F)F)CCC2(S(N)(=O)=O)CC[N]C12	CCOC1(C(F)F)CCC2(S(N)(=O)=O)CC[N-]C12	38.0
CCOC1(C(C)=O)CCCCCC1[N]c1ccccn1	CCOC1(C(C)=O)CCCCCC1[N-]c1ccccn1	56.0
[CH2]C(=O)C1(OCC)CCCCCC1Nc1ccccn1	[CH2-]C(=O)C1(OCC)CCCCCC1Nc1ccccn1	56.3
CCOC1(C(F)F)CCC2(S([NH])(=O)=O)CCNC12	CCOC1(C(F)F)CCC2(S([NH-])(=O)=O)CCNC12	82.7